**Heats of reaction (calculated, isolated molecules, 298.15 K, from a machine-learned potential, ±0.6 kcal/mol)**

| reaction | reaction enthalpy (kcal/mol) |
| --- | --- |
| CCC(C)(C)CS + C -> CCC(C)C + CCS | 5.1 |
| CCC(C)(C)CS + C -> CCC(C)(C)C + CS | 3.8 |
| CCC(C)(C)CS + ClCl -> CC(C)(CS)CCCl + Cl | -27.8 |
| CCC(C)(C)CS + ClCl -> CCC(C)(C)C(S)Cl + Cl | -27.6 |
| CCCC(C)(C)C(=O)O + ClCl -> CC(C)(CCCCl)C(=O)O + Cl | -28.8 |
| CCCC(C)(C)C(=O)O + ClCl -> CCCC(C)(CCl)C(=O)O + Cl | -28.2 |
| CCCC(C)(C)C(=O)O + CN -> CCCC(C)(C)C(=O)NC + O | -6.0 |
| CCCC(C)(C)C(=O)O -> CCCC(C)C + O=C=O | -5.1 |
| CCCC(C)(C)C(C)=O + ClCl -> CC(=O)C(C)(C)CCCCl + Cl | -29.1 |
| CCCC(C)(C)C(C)=O + O -> CCCC(C)(C)C(C)(O)O | -3.3 |
| CCCC(C)(C)C(C)=O + CN -> CCCC(C)(C)C(C)=NC + O | 0.1 |
| CCCC(C)(C)C(C)=O + C#N -> CCCC(C)(C)C(C)(O)C#N | -9.6 |
| CCCC(C)(C)CC + ClCl -> CCC(C)(C)CCCCl + Cl | -29.2 |
| CCCC(C)(C)CC + ClCl -> CCCC(C)(C)CCCl + Cl | -28.2 |
| CCCC(C)(C)CC + C -> CC + CCCC(C)(C)C | 1.8 |